**Calculated tautomeric equilibria (isolated molecules, 298.15 K, ±0.016 eV)**

tautomer A: tautomer B, ΔH (A to B) (eV), ΔG (A to B) (eV)
COC(=O)C=C[N+](=O)[O-]: COC(=O)C=C=[N+]([O-])O, 1.618, 1.591
CC#CCC(=O)Cl: CC#CC=C(O)Cl, 0.523, 0.542
O=C1CC(Br)C(=O)O1: O=C1OC(O)=CC1Br, 0.815, 0.806
O=C1CC(Br)C(=O)O1: O=C1CC(Br)=C(O)O1, 0.836, 0.831
Cc1ccc(O)nc1: Cc1ccc(=O)[nH]c1, 0.040, 0.047